# Calculated deprotonation enthalpies (isolated molecules, 298.15 K, ±0.5 kcal/mol)

## C=CCNC=CC(C)C

ion formed: atom, deprotonation enthalpy (kcal/mol)
- C=CC[N-]C=CC(C)C: N, 367.6

## FC(F)C1CNSC1

- FC(F)C1C[N-]SC1: N, 368.4

## CN=C(C)C(=O)O

- CN=C(C)C(=O)[O-]: O, 340.1